**Conformers, calculated (isolated molecules, atoms numbered as in the SMILES, hydrogens last, from a machine-learned potential, ±0.1 kcal/mol)**

CCO[C@H]1OC[C@H]([C@H](CO)OC(F)(F)F)CC[C@@H]1C:

conformer	shape	energy above the lowest (kcal/mol)
1	C1-C2-O3-C4 175°; C2-O3-C4-O5 62°; C6-C7-C8-C9 174°; C7-C8-C9-O10 175°; C8-C9-O10-H32 58°	0.00
2	C1-C2-O3-C4 82°; C2-O3-C4-O5 67°; C6-C7-C8-C9 177°; C7-C8-C9-O10 -51°; C8-C9-O10-H32 -63°	1.02
3	C1-C2-O3-C4 179°; C2-O3-C4-O5 64°; C6-C7-C8-C9 69°; C7-C8-C9-O10 -60°; C8-C9-O10-H32 -67°	1.12
4	C1-C2-O3-C4 179°; C2-O3-C4-O5 68°; C6-C7-C8-C9 57°; C7-C8-C9-O10 60°; C8-C9-O10-H32 -77°	1.43
5	C1-C2-O3-C4 86°; C2-O3-C4-O5 70°; C6-C7-C8-C9 176°; C7-C8-C9-O10 -55°; C8-C9-O10-H32 -69°	1.75

CCO[C@H]1OC[C@H]([C@@H](CO)OC(F)(F)F)CC[C@@H]1C:

conformer	shape	energy above the lowest (kcal/mol)
1	C1-C2-O3-C4 177°; C2-O3-C4-O5 67°; C6-C7-C8-C9 -65°; C7-C8-C9-O10 67°; C8-C9-O10-H32 61°	0.00
2	C1-C2-O3-C4 -98°; C2-O3-C4-O5 66°; C6-C7-C8-C9 66°; C7-C8-C9-O10 -170°; C8-C9-O10-H32 -59°	1.08
3	C1-C2-O3-C4 -104°; C2-O3-C4-O5 64°; C6-C7-C8-C9 171°; C7-C8-C9-O10 -56°; C8-C9-O10-H32 -172°	1.35
4	C1-C2-O3-C4 178°; C2-O3-C4-O5 65°; C6-C7-C8-C9 -65°; C7-C8-C9-O10 177°; C8-C9-O10-H32 60°	1.64
5	C1-C2-O3-C4 178°; C2-O3-C4-O5 65°; C6-C7-C8-C9 177°; C7-C8-C9-O10 -54°; C8-C9-O10-H32 -81°	2.35

CCO[C@H]1OC[C@H](C)[C@H](N(N)C#N)[C@@H]1[N+](=O)[O-]:

conformer	shape	energy above the lowest (kcal/mol)
1	C1-C2-O3-C4 -73°; C2-O3-C4-O5 93°; C7-C9-N10-N11 -60°; C9-N10-N11-H31 117°; C9-C14-N15-O16 -97°; O3 on C4 equatorial; C8 on C7 equatorial; N10 on C9 axial; N15 on C14 equatorial	0.00
2	C1-C2-O3-C4 -178°; C2-O3-C4-O5 71°; C7-C9-N10-N11 149°; C9-N10-N11-H31 -139°; C9-C14-N15-O16 -85°	1.83
3	C1-C2-O3-C4 -179°; C2-O3-C4-O5 76°; C7-C9-N10-N11 -62°; C9-N10-N11-H31 -75°; C9-C14-N15-O16 -94°; O3 on C4 equatorial; C8 on C7 equatorial; N10 on C9 axial; N15 on C14 equatorial; hydrogen bond N11-H···O16 2.24 Å	2.15
4	C1-C2-O3-C4 -180°; C2-O3-C4-O5 72°; C7-C9-N10-N11 -70°; C9-N10-N11-H31 -133°; C9-C14-N15-O16 -106°	2.83

CCO[C@H]1OC[C@H](C)[C@@H](N(N)C#N)[C@H]1[N+](=O)[O-]:

conformer	shape	energy above the lowest (kcal/mol)
1	C1-C2-O3-C4 172°; C2-O3-C4-O5 62°; C7-C9-N10-N11 -178°; C9-N10-N11-H31 144°; C9-C14-N15-O16 -99°; O3 on C4 equatorial; C8 on C7 equatorial; N10 on C9 equatorial; N15 on C14 axial	0.00
2	C1-C2-O3-C4 -101°; C2-O3-C4-O5 62°; C7-C9-N10-N11 -178°; C9-N10-N11-H31 -97°; C9-C14-N15-O16 -99°; O3 on C4 equatorial; C8 on C7 equatorial; N10 on C9 equatorial; N15 on C14 axial	1.00